**Computed bond lengths and angles of N#Cc1ccc(C/C(=N\O)c2ccco2)cc1 (gas phase, atoms numbered as in the SMILES, hydrogens last)**

bond	length (Å)
N1#C2	1.158
C2-C3	1.434
C3:C4	1.397
C4:C5	1.386
C5:C6	1.397
C6-C7	1.510
C7-C8	1.507
C8=N9	1.284
N9-O10	1.402
C8-C11	1.456
C11:C12	1.361
C12:C13	1.427
C13:C14	1.356
C14:O15	1.358
C6:C16	1.394
C16:C17	1.388
C17:C3	1.395
O15:C11	1.366
C4-H18	1.080
C5-H19	1.081
C7-H20	1.087
C7-H21	1.088
O10-H22	0.960
C12-H23	1.075
C13-H24	1.075
C14-H25	1.074
C16-H26	1.081
C17-H27	1.080

angle	value (degrees)
N1-C2-C3	180.0
C2-C3-C4	119.9
C2-C3-C17	119.9
C4-C3-C17	120.1
C3-C4-C5	119.7
C4-C5-C6	120.6
C5-C6-C7	120.1
C5-C6-C16	119.2
C7-C6-C16	120.8
C6-C7-C8	110.8
C7-C8-N9	125.4
C7-C8-C11	119.0
N9-C8-C11	115.5
C8-N9-O10	111.8